Proton affinity by substituent (computed, gas phase, 298.15 K, machine-learned potential, ±0.5 kcal/mol)

substituent: molecule, product, proton affinity (kcal/mol)
- dimethylamino: CN(C)C(C#N)CC(F)F, CN(C)C(C#[NH+])CC(F)F, 191.2
- H: N#CCCC(F)F, [NH+]#CCCC(F)F, 188.8
- benzyl: N#CC(Cc1ccccc1)CC(F)F, [NH+]#CC(Cc1ccccc1)CC(F)F, 194.7
- fluoro: N#CC(F)CC(F)F, [NH+]#CC(F)CC(F)F, 179.0
- hydroxy: N#CC(O)CC(F)F, [NH+]#CC(O)CC(F)F, 185.4
- nitro: N#CC(CC(F)F)[N+](=O)[O-], [NH+]#CC(CC(F)F)[N+](=O)[O-], 178.0